**Calculated conformers (isolated molecules, atoms numbered as in the SMILES, hydrogens last, ±0.4 kJ/mol)**

CC(=O)C(C)(C)CC(F)(F)F

conformer,shape,ΔE (kJ/mol)
1,C1-C2-C4-C5 21°; C2-C4-C7-C8 -76°; C4-C7-C8-F9 43°,0.00
2,C1-C2-C4-C5 76°; C2-C4-C7-C8 174°; C4-C7-C8-F9 53°,4.36
3,C1-C2-C4-C5 179°; C2-C4-C7-C8 -59°; C4-C7-C8-F9 -67°,5.31
4,C1-C2-C4-C5 40°; C2-C4-C7-C8 177°; C4-C7-C8-F9 -62°,9.14

CC(=O)C(C)(C)CCO

conformer,shape,ΔE (kJ/mol)
1,C1-C2-C4-C5 -31°; C2-C4-C7-C8 75°; C4-C7-C8-O9 -49°; C7-C8-O9-H23 -49°; hydrogen bond O9-H···O3 2.27 Å,0.00
2,C1-C2-C4-C5 -164°; C2-C4-C7-C8 60°; C4-C7-C8-O9 -70°; C7-C8-O9-H23 83°; hydrogen bond O9-H···O3 2.26 Å,3.40
3,C1-C2-C4-C5 -44°; C2-C4-C7-C8 56°; C4-C7-C8-O9 -102°; C7-C8-O9-H23 52°; hydrogen bond O9-H···O3 1.94 Å,7.08
4,C1-C2-C4-C5 -152°; C2-C4-C7-C8 37°; C4-C7-C8-O9 57°; C7-C8-O9-H23 -75°; hydrogen bond O9-H···O3 2.09 Å,7.51
5,C1-C2-C4-C5 -5°; C2-C4-C7-C8 78°; C4-C7-C8-O9 -53°; C7-C8-O9-H23 -173°,9.70

CC(=O)C(C)(C)CF

conformer,shape,ΔE (kJ/mol)
1,C1-C2-C4-C5 -24°; C2-C4-C7-F8 -63°,0.00
2,C1-C2-C4-C5 156°; C2-C4-C7-F8 179°,5.14

CC(=O)C(C)(C)Cc1ccccc1

conformer,shape,ΔE (kJ/mol)
1,C1-C2-C4-C5 -132°; C2-C4-C7-C8 -61°; C4-C7-C8-C9 87°,0.00
2,C1-C2-C4-C5 -103°; C2-C4-C7-C8 -68°; C4-C7-C8-C9 -94°,0.95
3,C1-C2-C4-C5 -41°; C2-C4-C7-C8 180°; C4-C7-C8-C9 89°,4.14
4,C1-C2-C4-C5 38°; C2-C4-C7-C8 -179°; C4-C7-C8-C9 90°,4.39
5,C1-C2-C4-C5 -170°; C2-C4-C7-C8 62°; C4-C7-C8-C9 96°,4.50

CC(=O)CC(C)(C)Br

conformer,shape,ΔE (kJ/mol)
1,C1-C2-C4-C5 180°; C2-C4-C5-C6 64°,0.00
2,C1-C2-C4-C5 -113°; C2-C4-C5-C6 176°,1.89
3,C1-C2-C4-C5 112°; C2-C4-C5-C6 70°,4.74
4,C1-C2-C4-C5 96°; C2-C4-C5-C6 -177°,14.92

CC(=O)CC(C)(C)C(F)(F)F

conformer,shape,ΔE (kJ/mol)
1,C1-C2-C4-C5 180°; C2-C4-C5-C6 -62°; C4-C5-C8-F9 -60°,0.00
2,C1-C2-C4-C5 109°; C2-C4-C5-C6 70°; C4-C5-C8-F9 -58°,3.48
3,C1-C2-C4-C5 65°; C2-C4-C5-C6 -68°; C4-C5-C8-F9 176°,14.07